# Geometry and vibrations, computed (gas phase, Å, at the energy minimum)

## COC(=O)[C@]1(S)CC[C@H](COc2ccc(NO)cc2C(F)F)SC1, C15H19F2NO4S2

43
COC(=O)[C@]1(S)CC[C@H](COc2ccc(NO)cc2C(F)F)SC1
F -2.8507 -2.1716 3.4390
C -3.2307 0.1126 -0.7165
O 4.5737 1.5790 -2.2109
H 4.3601 -2.0730 -2.4940
H 3.9285 -0.6075 -3.4234
C 3.7867 1.4635 0.0581
O -1.2871 0.3713 0.7321
H -5.0234 -0.2829 -1.8166
H 0.6440 2.0211 1.2020
O 4.0693 -0.4334 -1.3594
N -6.2335 -1.9925 -0.2264
H -7.0988 -3.1769 0.9593
H 2.9429 3.2775 0.8377
S 5.3700 1.7259 0.9447
H 1.0610 -0.4312 1.1305
H 5.9197 2.5080 0.0067
O -6.3504 -3.2815 0.3676
H 5.5622 -0.7774 -2.7584
H 3.6718 3.4526 -0.7708
H -2.8742 0.8305 -1.4386
H 3.5151 -0.4150 1.0706
H -6.3830 -2.1454 -1.2157
C 2.9711 0.5191 0.9442
C 4.5120 -1.0053 -2.5977
C 1.5662 0.2306 0.4251
C 3.0802 2.8002 -0.1324
C 0.7291 1.4889 0.2501
C -2.1440 -1.4429 2.5384
C -4.1997 -1.7456 1.1218
H -0.6059 0.6298 -1.2015
C -2.9788 -1.1245 1.3355
H 1.6201 -0.2913 -0.5323
C 4.1726 0.8966 -1.3022
F -1.0668 -2.2010 2.1821
H -4.5653 -2.4683 1.8328
S 1.4833 2.6121 -0.9583
C -4.4499 -0.5228 -0.9305
C -0.6643 1.1763 -0.2551
H -1.2343 2.0961 -0.4126
H -1.7652 -0.5557 3.0413
C -2.4898 -0.1881 0.4203
C -4.9425 -1.4463 -0.0164
H 2.8988 0.9885 1.9299

Frequencies (harmonic, cm-1): 13, 18, 30, 46, 52, 58, 71, 98, 111, 126, 134, 136, 152, 161, 169, 176, 202, 215, 229, 262, 284, 293, 298, 332, 342, 351, 355, 359, 380, 390, 414, 449, 469, 506, 509, 533, 559, 577, 594, 631, 674, 700, 716, 728, 760, 776, 805, 814, 841, 847, 866, 876, 902, 915, 916, 942, 950, 981, 1001, 1005, 1045, 1057, 1063, 1078, 1090, 1099, 1126, 1141, 1168, 1173, 1185, 1196, 1201, 1217, 1238, 1250, 1263, 1275, 1288, 1297, 1300, 1308, 1323, 1336, 1367, 1384, 1387, 1389, 1399, 1420, 1424, 1452, 1458, 1477, 1489, 1495, 1496, 1507, 1516, 1518, 1543, 1650, 1674, 1782, 2696, 3010, 3029, 3032, 3046, 3063, 3065, 3068, 3096, 3111, 3113, 3135, 3152, 3176, 3184, 3220, 3240, 3517, 3828
Zero-point energy: 876 kJ/mol
Entropy at 298.15 K (vibrations below 60 cm^-1 counted as 60): 700.1 J/(mol K)
Rotational constants (GHz): 0.427, 0.078, 0.075

## COC(=O)[C@H]1CC[C@](NN)(NO)N1, C6H14N4O3

27
COC(=O)[C@H]1CC[C@](NN)(NO)N1
H 0.3556 -2.9998 -1.6360
C 1.0315 -0.2400 1.2352
O -1.6799 2.9708 -0.6039
C -0.4988 1.0878 0.1113
C 1.8292 0.9977 0.8327
O 2.2298 -1.5612 -0.4113
H 2.7356 0.7244 0.3015
H -1.7593 -1.3259 -0.6845
N -0.7036 0.2911 -1.0899
H 0.7571 2.8413 0.3189
H -0.5042 -4.0023 -0.4314
N -1.9317 -0.4291 -1.1192
C 0.8475 1.8149 -0.0288
H 1.3256 -0.6211 2.2149
O 0.2178 -2.2634 0.2946
H -2.6259 0.0622 -0.5616
H 1.1499 1.8437 -1.0733
H 2.1018 1.5501 1.7287
N -0.3342 0.2647 1.2921
C 0.3544 -3.3650 -0.6118
C 1.2442 -1.3910 0.2558
H -1.4875 2.4032 1.2611
H -0.6920 0.9038 -1.8947
H 1.2797 -3.9009 -0.4204
N -1.6660 1.9282 0.3826
H -1.0207 -0.4781 1.3243
H -2.5561 2.8939 -0.9871

Frequencies (harmonic, cm-1): 39, 70, 77, 131, 137, 162, 184, 201, 234, 282, 309, 338, 342, 387, 425, 429, 440, 511, 565, 593, 663, 707, 772, 800, 831, 847, 880, 890, 926, 949, 980, 1008, 1021, 1044, 1062, 1123, 1138, 1145, 1177, 1186, 1219, 1234, 1241, 1258, 1297, 1305, 1318, 1334, 1352, 1367, 1372, 1439, 1469, 1477, 1484, 1495, 1502, 1510, 1512, 1682, 1799, 3061, 3064, 3081, 3091, 3128, 3150, 3152, 3174, 3441, 3498, 3532, 3543, 3558, 3834
Zero-point energy: 604 kJ/mol
Entropy at 298.15 K (vibrations below 60 cm^-1 counted as 60): 474.3 J/(mol K)
Rotational constants (GHz): 1.357, 0.629, 0.506

## COC(=O)[C@H]1CC[C@@](NN)(NO)N1, C6H14N4O3

27
COC(=O)[C@H]1CC[C@@](NN)(NO)N1
C -0.3212 0.1438 1.0987
H -2.9018 -1.6263 -0.3607
N -1.5726 -1.3603 -1.8585
H 3.2801 1.0061 2.7008
C -0.7008 0.8493 -1.1588
H 0.2375 1.3152 -1.4631
H -1.3608 -2.3516 -1.8006
O 0.9844 -2.3933 -1.6538
N -0.4873 -1.0386 0.2794
C 2.5815 1.8332 2.6108
O 2.0491 0.2699 0.5830
H -1.4715 1.1257 -1.8704
H -0.7699 0.0157 2.0835
H 2.5297 2.3969 3.5345
H -3.5489 -1.3484 -1.8512
C 1.1235 0.5631 1.3035
H -0.7629 2.2270 0.5592
H -2.1234 1.0968 0.4400
O 1.2548 1.3400 2.3853
N -2.8163 -1.0794 -1.2114
H 1.0808 -2.7109 -2.5534
H 0.1959 -1.7632 0.4555
C -1.0547 1.2167 0.2799
H 2.8895 2.4718 1.7868
N 0.7281 -0.9829 -1.8561
C -0.5102 -0.6703 -1.1520
H 1.4674 -0.5459 -1.3109

Frequencies (harmonic, cm-1): 42, 81, 92, 137, 151, 160, 167, 186, 247, 270, 306, 324, 328, 362, 369, 430, 449, 494, 564, 627, 644, 723, 732, 790, 846, 867, 876, 898, 913, 957, 978, 1004, 1029, 1051, 1054, 1109, 1148, 1154, 1178, 1185, 1195, 1216, 1245, 1255, 1293, 1324, 1328, 1340, 1353, 1362, 1396, 1440, 1479, 1482, 1497, 1498, 1508, 1511, 1538, 1647, 1776, 3064, 3067, 3075, 3084, 3136, 3150, 3154, 3183, 3454, 3470, 3472, 3551, 3592, 3844
Zero-point energy: 604 kJ/mol
Entropy at 298.15 K (vibrations below 60 cm^-1 counted as 60): 474.6 J/(mol K)
Rotational constants (GHz): 1.477, 0.538, 0.448

## NS(=O)(=O)[C@H]1CCC[C@H](S)CC1, C7H15NO2S2

27
NS(=O)(=O)[C@H]1CCC[C@H](S)CC1
C 1.1345 0.2644 0.3777
H 3.5365 -0.7515 2.4930
H -3.3961 2.2170 -0.7748
S -3.8370 1.0309 -0.3371
H -1.5137 1.1920 -2.0479
H -2.4439 -0.7863 0.0574
C -1.5775 0.1722 -1.6538
H 1.6409 1.1582 0.7471
C -0.1212 -0.0019 1.2044
H -0.1849 -1.4557 -1.2754
H -0.3972 -1.0542 1.1087
O 1.7295 -2.2852 0.3388
S 2.3375 -1.0272 0.6514
H 1.8634 0.2169 -1.6372
C 0.9148 0.4078 -1.1353
N 2.5741 -0.9735 2.2825
H -1.0070 1.8605 0.4983
H 2.2727 -1.8318 2.7208
H 0.0379 -0.6175 -2.7883
H 0.6790 1.4556 -1.3336
C -2.2009 0.2311 -0.2633
O 3.5632 -0.6267 0.0332
C -1.3261 0.8637 0.8181
C -0.1902 -0.4647 -1.7329
H -1.9463 1.0091 1.7015
H -2.2656 -0.3662 -2.3059
H 0.1237 0.1630 2.2525

Frequencies (harmonic, cm-1): 49, 62, 98, 165, 188, 193, 212, 237, 244, 268, 283, 325, 362, 380, 417, 441, 461, 509, 540, 588, 644, 695, 733, 790, 842, 870, 880, 900, 905, 972, 983, 1024, 1047, 1062, 1084, 1092, 1144, 1158, 1178, 1189, 1204, 1253, 1274, 1279, 1288, 1328, 1342, 1346, 1369, 1381, 1388, 1395, 1404, 1410, 1486, 1491, 1498, 1509, 1514, 1592, 2692, 3011, 3022, 3037, 3040, 3047, 3050, 3066, 3085, 3091, 3093, 3095, 3106, 3536, 3648
Zero-point energy: 596 kJ/mol
Entropy at 298.15 K (vibrations below 60 cm^-1 counted as 60): 470.3 J/(mol K)
Rotational constants (GHz): 1.774, 0.355, 0.327

## NS(=O)(=O)[C@H]1CCC[C@@H](S)CC1, C7H15NO2S2

27
NS(=O)(=O)[C@H]1CCC[C@@H](S)CC1
H 1.3891 1.9194 0.7891
H -2.3904 0.0283 -1.1180
H 0.0098 -1.6391 1.7279
H 3.2687 -0.2640 -2.7357
H 2.1700 -0.4190 0.2764
H -2.4477 -1.3915 1.8183
H -2.6359 1.0460 1.7077
H -0.8814 -2.6720 0.6280
O 0.4766 1.2242 -2.2663
H 0.8337 -2.0105 -0.7535
O 2.7395 1.6928 -1.3364
H -1.2494 0.4789 2.6238
N 2.3048 -0.4540 -2.5027
H 0.9307 0.6678 1.9108
C 0.2499 -1.1725 -0.3761
H 1.7405 -0.6411 -3.3189
C -1.6600 0.5699 1.6124
H -0.4238 -0.8858 -1.1843
C -1.8734 -0.8407 1.0701
C -0.5896 -1.6381 0.8119
H -0.8176 2.4777 1.1973
C -0.7263 1.4648 0.8039
C 1.2183 -0.0231 -0.0838
S -3.0170 -0.8722 -0.3517
C 0.7423 1.0493 0.9047
S 1.6724 0.7819 -1.6132
H -1.0338 1.5227 -0.2414

Frequencies (harmonic, cm-1): 22, 59, 116, 178, 186, 212, 237, 248, 260, 293, 306, 345, 363, 395, 422, 445, 505, 532, 572, 591, 635, 656, 708, 778, 855, 857, 870, 898, 911, 970, 982, 1006, 1036, 1065, 1081, 1093, 1140, 1167, 1177, 1190, 1207, 1235, 1264, 1283, 1300, 1335, 1345, 1355, 1369, 1388, 1392, 1401, 1407, 1412, 1480, 1485, 1500, 1507, 1514, 1592, 2699, 3010, 3020, 3038, 3051, 3051, 3063, 3064, 3085, 3086, 3092, 3094, 3109, 3536, 3648
Zero-point energy: 597 kJ/mol
Entropy at 298.15 K (vibrations below 60 cm^-1 counted as 60): 462.9 J/(mol K)
Rotational constants (GHz): 1.318, 0.459, 0.425

## C/N=C(/CCOC)C(=O)O, C6H11NO3

21
C/N=C(/CCOC)C(=O)O
H 0.1912 -2.7179 -1.4483
C -0.0265 1.1566 0.3059
H 2.3617 -1.3424 0.2575
H 1.2416 0.2631 1.8075
H -1.2282 2.3858 -2.3419
C 1.4114 -0.8687 -0.0043
H 1.3887 -0.6906 -1.0834
N -0.0075 1.8182 -0.7766
H 2.0798 1.0902 0.4864
O -1.8665 1.9744 1.5941
H 1.2539 -3.4796 -0.2404
H -0.5096 -3.5223 -0.0238
C -1.1969 2.4978 -1.2607
H -2.1311 2.1479 -0.8226
O 0.3401 -1.7261 0.3627
H -0.9579 -0.8619 1.1268
H -1.0938 3.5597 -1.0405
O -1.5693 -0.2254 1.5494
C -1.2432 1.0240 1.2048
C 0.3232 -2.9273 -0.3848
C 1.2389 0.4445 0.7320

Frequencies (harmonic, cm-1): 48, 66, 94, 113, 149, 176, 227, 237, 246, 293, 330, 342, 469, 509, 557, 696, 768, 796, 824, 847, 973, 993, 1053, 1099, 1124, 1133, 1163, 1190, 1203, 1212, 1254, 1280, 1304, 1379, 1413, 1443, 1450, 1476, 1484, 1486, 1501, 1512, 1514, 1531, 1714, 1818, 3012, 3019, 3039, 3055, 3070, 3085, 3117, 3126, 3127, 3153, 3481
Zero-point energy: 459 kJ/mol
Entropy at 298.15 K (vibrations below 60 cm^-1 counted as 60): 437.6 J/(mol K)
Rotational constants (GHz): 1.959, 0.893, 0.754